**Conformers of CS(=O)(=O)CC(=O)/N=C/C(N)=O, calculated (gas phase, atoms numbered as in the SMILES, hydrogens last, machine-learned potential, ±0.1 kcal/mol)**

| conformer | shape | energy above the lowest (kcal/mol) |
| --- | --- | --- |
| 1 | C1-S2-C5-C6 71°; S2-C5-C6-O7 -81°; C5-C6-N8-C9 -108°; N8-C9-C10-N11 -2°; C9-C10-N11-H19 2° | 0.00 |
| 2 | C1-S2-C5-C6 -68°; S2-C5-C6-O7 78°; C5-C6-N8-C9 -128°; N8-C9-C10-N11 1°; C9-C10-N11-H19 1° | 1.43 |